## Isomers, calculated (gas phase, 298.15 K, ±0.016 eV)

### C7H15NO3

isomer: enthalpy above the lowest of these (eV)
- CC(C)[C@](N)(O)CCC(=O)O: 0.000
- CC(=O)OC[C@](N)(O)C(C)C: 0.308
- CC(=O)CC(O)(O)CN(C)C: 1.069
- COCC[C@](N)(O)CC(C)=O: 1.203
- C[C@H](CCN(C)C)C(=O)OO: 3.425

### C10H10F3NOSi

- O=C(Cc1ccc(C(F)(F)F)cc1)/N=C\[SiH3]: 0.000
- O=C(Cc1ccc(C(F)(F)F)cc1)/N=C/[SiH3]: 0.020